**Conformers of CS[C@@H](CCNC(C)=O)CN(C)C (computed, isolated molecules, atoms numbered as in the SMILES, hydrogens last, ±0.004 eV)**

{"conformer": "1", "shape": "C1-S2-C3-C4 167°; S2-C3-C4-C5 -56°; C3-C4-C5-N6 -45°; C4-C5-N6-C7 -69°; C5-N6-C7-C8 177°", "relative_energy_ev": 0.000}
{"conformer": "2", "shape": "C1-S2-C3-C4 -72°; S2-C3-C4-C5 -56°; C3-C4-C5-N6 82°; C4-C5-N6-C7 85°; C5-N6-C7-C8 -175°", "relative_energy_ev": 0.023}
{"conformer": "3", "shape": "C1-S2-C3-C4 147°; S2-C3-C4-C5 74°; C3-C4-C5-N6 -60°; C4-C5-N6-C7 113°; C5-N6-C7-C8 -172°", "relative_energy_ev": 0.026}
{"conformer": "4", "shape": "C1-S2-C3-C4 73°; S2-C3-C4-C5 -154°; C3-C4-C5-N6 169°; C4-C5-N6-C7 -77°; C5-N6-C7-C8 179°", "relative_energy_ev": 0.050}
{"conformer": "5", "shape": "C1-S2-C3-C4 76°; S2-C3-C4-C5 -170°; C3-C4-C5-N6 -75°; C4-C5-N6-C7 167°; C5-N6-C7-C8 8°; hydrogen bond N6-H···N11 2.02 Å", "relative_energy_ev": 0.109}